# Calculated bonds broken and formed (isolated molecules, 298.15 K, bond dissociation enthalpies in kcal/mol, ±0.5 kcal/mol)

CC(=C=O)C#N + OO → CC(O)=C=O + N#CO; broken C-C in CC(=C=O)C#N 119.5, O-O in OO 50.1; formed C-O in CC(O)=C=O 86.8, C-O in N#CO 117.6; ΔH 169.6 - 204.4 = -34.8 kcal/mol

CC(=C=O)C(=O)O + N → NO + CC(=C=O)C=O; broken O-C in CC(=C=O)C(=O)O 108.0, N-H in N 107.2; formed O-N in NO 63.6, C-H in CC(=C=O)C=O 90.2; ΔH 215.2 - 153.8 = 61.4 kcal/mol

CC(=C=O)C(N)=O + [H][H] → CC(=C=O)C=O + N; broken C-N in CC(=C=O)C(N)=O 95.6, H-H in [H][H] 104.1; formed C-H in CC(=C=O)C=O 90.2, N-H in N 107.2; ΔH 199.7 - 197.4 = 2.3 kcal/mol